**Conformers, computed (isolated molecules, atoms numbered as in the SMILES, hydrogens last, ±0.4 kJ/mol)**

CS[C@](O)(C#N)CC(=O)O

conformer	shape	relative energy (kJ/mol)
1	C1-S2-C3-O4 58°; S2-C3-O4-H14 72°; S2-C3-C7-C8 -69°; C3-C7-C8-O9 -31°; C7-C8-O10-H17 177°; hydrogen bond O4-H···O9 1.92 Å	0.00
2	C1-S2-C3-O4 62°; S2-C3-O4-H14 175°; S2-C3-C7-C8 -177°; C3-C7-C8-O9 17°; C7-C8-O10-H17 -179°; hydrogen bond O4-H···O9 1.98 Å	0.71
3	C1-S2-C3-O4 58°; S2-C3-O4-H14 70°; S2-C3-C7-C8 -57°; C3-C7-C8-O9 129°; C7-C8-O10-H17 179°	9.41
4	C1-S2-C3-O4 -56°; S2-C3-O4-H14 174°; S2-C3-C7-C8 -180°; C3-C7-C8-O9 25°; C7-C8-O10-H17 -179°; hydrogen bond O4-H···O9 1.92 Å	10.32
5	C1-S2-C3-O4 60°; S2-C3-O4-H14 176°; S2-C3-C7-C8 172°; C3-C7-C8-O9 -147°; C7-C8-O10-H17 -179°	12.49

17
CS[C@](O)(C#N)CC(=O)O conformer 1, 0.00 kJ/mol
C -0.9609 -2.4892 -0.6023
S -1.2167 -0.8889 0.1801
C 0.4977 -0.2528 0.0877
O 1.0006 -0.2027 -1.2142
C 1.3696 -1.1680 0.8444
N 2.0301 -1.8877 1.4628
C 0.5078 1.1189 0.7758
C -0.2575 2.1510 -0.0108
O -0.3649 2.1697 -1.2134
O -0.7815 3.0928 0.7794
H -1.9447 -2.9410 -0.6969
H -0.5221 -2.3570 -1.5867
H -0.3296 -3.1205 0.0183
H 0.5323 0.5275 -1.6490
H 1.5416 1.4637 0.8377
H 0.1121 1.0484 1.7857
H -1.2140 3.7358 0.2015

17
CS[C@](O)(C#N)CC(=O)O conformer 2, 0.71 kJ/mol
C -1.0162 -2.7953 0.2874
S -0.2661 -1.5177 1.3093
C -0.1526 -0.1936 0.0822
O -1.4433 0.1406 -0.3518
C 0.6656 -0.6704 -1.0572
N 1.3010 -1.0544 -1.9445
C 0.5491 0.9793 0.7696
C 0.6429 2.1830 -0.1286
O -0.0093 2.3571 -1.1295
O 1.5328 3.0718 0.3239
H -0.3488 -3.0790 -0.5227
H -1.1720 -3.6482 0.9429
H -1.9700 -2.4511 -0.0998
H -1.3408 0.9005 -0.9446
H 1.5458 0.6983 1.1046
H -0.0372 1.2589 1.6467
H 1.5191 3.8201 -0.2877

17
CS[C@](O)(C#N)CC(=O)O conformer 3, 9.41 kJ/mol
C 0.2292 2.3807 1.1324
S -0.8477 1.1337 0.4076
C 0.4260 0.0748 -0.3645
O 1.3622 -0.4177 0.5532
C 1.1892 0.8857 -1.3283
N 1.7585 1.5423 -2.0910
C -0.3058 -1.0378 -1.1343
C -1.2423 -1.8498 -0.2756
O -2.3906 -2.0790 -0.5243
O -0.6222 -2.3383 0.8287
H 0.7249 2.9546 0.3532
H 0.9590 1.9129 1.7863
H -0.4152 3.0364 1.7118
H 0.8990 -1.0591 1.1061
H -0.8882 -0.6125 -1.9461
H 0.4540 -1.7036 -1.5455
H -1.2903 -2.8232 1.3305

17
CS[C@](O)(C#N)CC(=O)O conformer 4, 10.32 kJ/mol
C 1.2283 0.8438 2.2512
S 1.7942 1.1767 0.5741
C 0.7773 -0.0311 -0.3269
O 1.0091 -1.3053 0.2025
C 1.2420 0.0603 -1.7322
N 1.5614 0.1355 -2.8410
C -0.7098 0.3446 -0.2781
C -1.5726 -0.6507 -1.0099
O -1.2863 -1.8097 -1.1968
O -2.7246 -0.1126 -1.4187
H 0.2198 1.2108 2.4243
H 1.2966 -0.2193 2.4600
H 1.9127 1.3844 2.9005
H 0.3767 -1.8997 -0.2323
H -1.0321 0.3477 0.7639
H -0.8674 1.3398 -0.6855
H -3.2252 -0.8151 -1.8551

CS[C@](O)(C#N)CC1CC1

conformer	shape	relative energy (kJ/mol)
1	C1-S2-C3-O4 61°; S2-C3-O4-H14 69°; S2-C3-C7-C8 -64°; C3-C7-C8-C9 -84°	0.00
2	C1-S2-C3-O4 61°; S2-C3-O4-H14 167°; S2-C3-C7-C8 -179°; C3-C7-C8-C9 86°	1.64
3	C1-S2-C3-O4 -65°; S2-C3-O4-H14 -51°; S2-C3-C7-C8 57°; C3-C7-C8-C9 155°	3.34
4	C1-S2-C3-O4 66°; S2-C3-O4-H14 47°; S2-C3-C7-C8 -62°; C3-C7-C8-C9 160°	4.44
5	C1-S2-C3-O4 -62°; S2-C3-O4-H14 -53°; S2-C3-C7-C8 176°; C3-C7-C8-C9 -88°	5.10